# Bonds broken and formed (calculated, gas phase, 298.15 K, bond dissociation enthalpies in kJ/mol, from a machine-learned potential, ±2 kJ/mol)

O=[N+]([O-])C1CCCC(CO)N1 + N (ammonia) -> NCO + O=[N+]([O-])C1CCCCN1; broken C-C in O=[N+]([O-])C1CCCC(CO)N1 348.3, N-H in N (ammonia) 448.6; formed C-N in NCO 368.7, C-H in O=[N+]([O-])C1CCCCN1 392.8; ΔH 796.9 - 761.5 = 35.4 kJ/mol

O=[N+]([O-])C1CCCC(Cl)N1 + C (methane) -> CC1CCCC(Cl)N1 + O=[NH+][O-]; broken C-N in O=[N+]([O-])C1CCCC(Cl)N1 237.6, C-H in C (methane) 438.0; formed C-C in CC1CCCC(Cl)N1 357.9, N-H in O=[NH+][O-] 294.5; ΔH 675.6 - 652.4 = 23.2 kJ/mol

OC1CCCC(Cc2ccccc2)N1 + CCl (chloromethane) -> CC1CCCC(O)N1 + ClCc1ccccc1 (chloromethylbenzene); broken C-C in OC1CCCC(Cc2ccccc2)N1 304.1, C-Cl in CCl (chloromethane) 349.7; formed C-C in CC1CCCC(O)N1 351.0, C-Cl in ClCc1ccccc1 (chloromethylbenzene) 299.6; ΔH 653.8 - 650.6 = 3.2 kJ/mol